Proton affinities (computed, isolated molecules, 298.15 K, from a machine-learned potential, ±0.6 kcal/mol):

O=C(NCC1CC1)c1cccc(C(F)(F)F)c1:

ion formed	atom	proton affinity (kcal/mol)
[OH+]=C(NCC1CC1)c1cccc(C(F)(F)F)c1	O	214.9

O=C(NCC1CC1)c1cccc(CO)c1:

ion formed	atom	proton affinity (kcal/mol)
OCc1cccc(C(=[OH+])NCC2CC2)c1	O	223.8
O=C(NCC1CC1)c1cccc(C[OH2+])c1	O	192.2

O=C(NCC1CC1)c1cccc(Cl)c1:

ion formed	atom	proton affinity (kcal/mol)
[OH+]=C(NCC1CC1)c1cccc(Cl)c1	O	217.3

O=C(NCC1CC1)c1cccc(O)c1:

ion formed	atom	proton affinity (kcal/mol)
Oc1cccc(C(=[OH+])NCC2CC2)c1	O	220.9
O=C(NCC1CC1)c1cccc([OH2+])c1	O	178.9